# Bonds broken and formed, computed (gas phase, 298.15 K, bond dissociation enthalpies in kJ/mol, from a machine-learned potential, ±2 kJ/mol)

O=C(O)CN=CCF + chlorine, ClCl -> O=C(O)CN=CC(F)Cl + hydrogen chloride, Cl; broken C-H in O=C(O)CN=CCF 365, Cl-Cl in chlorine, ClCl 242; formed C-Cl in O=C(O)CN=CC(F)Cl 298, H-Cl in hydrogen chloride, Cl 431; ΔH 607 - 729 = -122 kJ/mol

O=CCC=NCC(=O)O + hydrogen fluoride, F -> O=C(O)CN=CF + acetaldehyde, CC=O; broken C-C in O=CCC=NCC(=O)O 351, F-H in hydrogen fluoride, F 570; formed C-F in O=C(O)CN=CF 501, C-H in acetaldehyde, CC=O 399; ΔH 921 - 900 = 21 kJ/mol